**Bonds broken and formed (computed, gas phase, 298.15 K, bond dissociation enthalpies in kcal/mol, ±0.5 kcal/mol)**

C=CCC(N)COC(C)=O + methane, C → ethyl acetate, CCOC(C)=O + C=CCCN; broken C-C in C=CCC(N)COC(C)=O 83.0, C-H in methane, C 104.7; formed C-C in ethyl acetate, CCOC(C)=O 90.2, C-H in C=CCCN 91.6; ΔH 187.7 - 181.8 = 5.9 kcal/mol

C=CCC(N)[N+](=O)[O-] + chloromethane, CCl → nitromethane, C[N+](=O)[O-] + C=CCC(N)Cl; broken N-C in C=CCC(N)[N+](=O)[O-] 59.7, C-Cl in chloromethane, CCl 83.6; formed N-C in nitromethane, C[N+](=O)[O-] 60.5, C-Cl in C=CCC(N)Cl 82.8; ΔH 143.3 - 143.3 = 0.0 kcal/mol